Calculated proton affinities (gas phase, 298.15 K, ±0.02 eV):

**CCC(O)C(=O)OCN**

ion formed	atom	proton affinity (eV)
CCC(O)C(=O)OC[NH3+]	N	8.989

**NC1C(S)CSC1(N)O**

ion formed	atom	proton affinity (eV)
NC1(O)SCC(S)C1[NH3+]	N	9.673
NC1C(S)CSC1([NH3+])O	N	9.643

**C=CC(CCO)OC=N**

ion formed	atom	proton affinity (eV)
C=CC(CCO)OC=[NH2+]	N	9.838
C=CC(CCO)[OH+]C=N	O	8.672

**C=CN1CCC(F)C1**

ion formed	atom	proton affinity (eV)
C=C[NH+]1CCC(F)C1	N	9.491

**COCCCN**

ion formed	atom	proton affinity (eV)
COCCC[NH3+]	N	10.009

**CNC1CC1C#N**

ion formed	atom	proton affinity (eV)
C[NH2+]C1CC1C#N	N	9.285
CNC1CC1C#[NH+]	N	8.631

**FCSCBr**

ion formed	atom	proton affinity (eV)
FC[SH+]CBr	S	7.876

**N#CCCCN**

ion formed	atom	proton affinity (eV)
N#CCCC[NH3+]	N	9.446
[NH+]#CCCCN	N	8.457

**O=Cc1ccc(CO)o1**

ion formed	atom	proton affinity (eV)
OCc1ccc(C=[OH+])o1	O	8.946
O=Cc1ccc(C[OH2+])o1	O	7.964

**CC(C)(C)C=CCCN**

ion formed	atom	proton affinity (eV)
CC(C)(C)C=CCC[NH3+]	N	9.742